Reaction enthalpies from bond strengths (calculated, gas phase, 298.15 K, bond dissociation enthalpies in kcal/mol, from a machine-learned potential, ±0.6 kcal/mol):

COC(=O)c1cccc(F)n1 + hydrogen peroxide (OO) -> methyl hydroperoxide (COO) + O=C(O)c1cccc(F)n1; broken O-C in COC(=O)c1cccc(F)n1 101.0, O-O in hydrogen peroxide (OO) 50.1; formed O-O in methyl hydroperoxide (COO) 44.1, C-O in O=C(O)c1cccc(F)n1 112.4; ΔH 151.1 - 156.5 = -5.4 kcal/mol